# Enthalpies of isomers (calculated, isolated molecules, 298.15 K)

## C7H6N4O6 (±0.7 kcal/mol)

| isomer | relative enthalpy (kcal/mol) |
| --- | --- |
| NC(=O)Oc1cc([N+](=O)[O-])nnc1C(=O)CO | 0.0 |
| COC(=O)c1nnnc([N+](=O)[O-])c1C(=O)CO | 40.5 |

## C10H10OS (±0.2 kcal/mol)

| isomer | relative enthalpy (kcal/mol) |
| --- | --- |
| S/C=C/C=C/C=C/c1ccco1 | 0.0 |
| S/C=C/C=C\C=C\c1ccco1 | 1.3 |
| S/C=C/C=C/C=C\c1ccco1 | 1.6 |
| S/C=C/C=C\C=C/c1ccco1 | 3.5 |

## C19H22O (±0.3 kcal/mol)

| isomer | relative enthalpy (kcal/mol) |
| --- | --- |
| c1ccc2c(O[C@]34CCCC[C@@H]3CCC4)cccc2c1 | 0.0 |
| c1ccc2c(O[C@]34CCCC[C@H]3CCC4)cccc2c1 | 0.2 |

## C15H20ClN3O3S2 (±0.3 kcal/mol)

| isomer | relative enthalpy (kcal/mol) |
| --- | --- |
| O=C(CSc1nnc(Cl)cc1O[C@H]1CS1)O[C@@H]1CCCCCNC1 | 0.0 |
| O=C(CSc1nnc(Cl)cc1O[C@H]1CS1)O[C@H]1CCCCCNC1 | 1.3 |

## C11H19FN2S (±0.2 kcal/mol)

| isomer | relative enthalpy (kcal/mol) |
| --- | --- |
| CN[C@]12CC[C@]13C[C@@H](F)N[C@@H]3CC[C@@H]2S | 0.0 |
| CN[C@]12CC[C@]13C[C@@H](F)N[C@@H]3CC[C@H]2S | 0.4 |
| CN[C@]12CC[C@]13C[C@H](F)N[C@@H]3CC[C@H]2S | 0.5 |
| CN[C@]12CC[C@]13C[C@H](F)N[C@H]3CC[C@H]2S | 4.5 |

## C12H18N2O3 (±0.3 kcal/mol)

| isomer | relative enthalpy (kcal/mol) |
| --- | --- |
| N#C[C@H]1CCOC[C@H](OC(=O)[C@@H]2CCNC2)C1 | 0.0 |
| N#C[C@H]1CCOC[C@H](OC(=O)[C@H]2CCNC2)C1 | 0.4 |
| N#C[C@H]1CCOC[C@@H](OC(=O)[C@@H]2CCNC2)C1 | 1.1 |
| N#C[C@H]1CCOC[C@@H](OC(=O)[C@H]2CCNC2)C1 | 2.0 |

## C6H12N2O (±0.4 kcal/mol)

| isomer | relative enthalpy (kcal/mol) |
| --- | --- |
| NC[C@H]1CC[C@@H]1C(N)=O | 0.0 |
| CC(=O)N[C@H]1CC[C@@H]1N | 3.0 |

## C11H14O3 (±0.2 kcal/mol)

| isomer | relative enthalpy (kcal/mol) |
| --- | --- |
| COC/C(O)=C/c1ccc(OC)cc1 | 0.0 |
| COC/C(O)=C\c1ccc(OC)cc1 | 2.0 |